Isomers, computed (isolated molecules, 298.15 K, from a machine-learned potential, ±1.4 kJ/mol)

C8H7F3O3

| isomer | relative enthalpy (kJ/mol) |
| --- | --- |
| CC#C/C(O)=C\C(=O)COC(F)(F)F | 38.0 |
| CC#C/C(O)=C/C(=O)COC(F)(F)F | 0.0 |

C19H35NO4

| isomer | relative enthalpy (kJ/mol) |
| --- | --- |
| CC[C@]1(COC)CCC[C@@]1(O)C(=O)O[C@H]1CCNC[C@H]1C(C)(C)C | 4.5 |
| CC[C@]1(COC)CCC[C@]1(O)C(=O)O[C@H]1CCNC[C@H]1C(C)(C)C | 3.5 |
| CC[C@]1(COC)CCC[C@]1(O)C(=O)O[C@@H]1CCNC[C@@H]1C(C)(C)C | 3.3 |
| CC[C@]1(COC)CCC[C@]1(O)C(=O)O[C@@H]1CCNC[C@H]1C(C)(C)C | 0.0 |

C6H11ClS2

| isomer | relative enthalpy (kJ/mol) |
| --- | --- |
| ClCSSCC1CCC1 | 39.7 |
| C=C(C)CSSCCCl | 0.0 |